**Reaction enthalpies from bond strengths, computed (isolated molecules, 298.15 K, bond dissociation enthalpies in kJ/mol, ±2 kJ/mol)**

SCCCCCCl + chlorine (ClCl) → SCCl + ClCCCCCl; broken C-C in SCCCCCCl 347.2, Cl-Cl in chlorine (ClCl) 242.0; formed C-Cl in SCCl 318.0, C-Cl in ClCCCCCl 356.8; ΔH 589.2 - 674.8 = -85.6 kJ/mol

C#CCCCCC(N)=O + hydrogen sulfide (S) → C#CCCS + CCC(N)=O; broken C-C in C#CCCCCC(N)=O 379.7, S-H in hydrogen sulfide (S) 380.5; formed C-S in C#CCCS 316.6, C-H in CCC(N)=O 425.1; ΔH 760.2 - 741.7 = 18.5 kJ/mol

C#CCCCCCC + hydrogen fluoride (F) → fluoroacetylene (C#CF) + hexane (CCCCCC); broken C-C in C#CCCCCCC 522.7, F-H in hydrogen fluoride (F) 570.3; formed C-F in fluoroacetylene (C#CF) 542.4, C-H in hexane (CCCCCC) 424.0; ΔH 1093.0 - 966.4 = 126.6 kJ/mol